# Reaction energies, calculated (gas phase, 298.15 K, from a machine-learned potential, ±3 kJ/mol)

reaction,type,reaction enthalpy (kJ/mol),ΔG (kJ/mol)
CC(=O)C1CCCCN1 + [H][H] ⇌ CC(O)C1CCCCN1,hydrogenation of the C=O bond,-62.1,-23.2
CC(=O)NC1CCCC(Br)N1 + ClCl ⇌ CC(=O)NC1CCC(Cl)C(Br)N1 + Cl,chlorination of a saturated carbon,-124.3,-121.4
CC(=O)NC1CCCC(C#N)N1 + O ⇌ CC(=O)NC1CCCC(C(N)=O)N1,addition of water to the C≡N bond,-81.6,-33.2